**Computed torsional profiles (isolated molecules, the rest relaxed at each angle, atoms numbered as in the SMILES, hydrogens last, ±0.4 kJ/mol)**

COC(=O)c1ccccc1:

O2-C3-C5-C6 angle (degrees): torsional energy (kJ/mol)
0: 0
30: 4
60: 17
90: 26
120: 17
150: 5
180: 0
210: 5
240: 17
270: 26
300: 17
330: 4

COc1ccc(-c2cnco2)cc1:

C5-C6-C7-C8 angle (degrees): torsional energy (kJ/mol)
0: 0
30: 2
60: 9
90: 14
120: 9
150: 2
180: 1
210: 2
240: 9
270: 14
300: 9
330: 2

C[Si](C)(C)[C@@H]1CCO1:

C1-Si2-C5-C6 angle (degrees): torsional energy (kJ/mol)
0: 8
30: 1
60: 1
90: 8
120: 8
150: 1
180: 1
210: 7
240: 8
270: 1
300: 1
330: 8

O=C1C[C@@H](c2ccncc2)N1:

C3-C4-C5-C6 angle (degrees): torsional energy (kJ/mol)
0: 11
30: 5
60: 0
90: 1
120: 4
150: 9
180: 11
210: 5
240: 0
270: 1
300: 4
330: 9

C[Si](C)(C)c1ccno1:

C1-Si2-C5-C6 angle (degrees): torsional energy (kJ/mol)
0: 0
30: 1
60: 3
90: 1
120: 0
150: 1
180: 3
210: 1
240: 0
270: 1
300: 3
330: 1